Isomers of C7H10O3 (calculated, gas phase, 298.15 K, machine-learned potential, ±0.8 kJ/mol)

{"isomer": "C=CO[C@H](C=O)/C=C/CO", "delta_h_relative_to_the_lowest_isomer_listed_kj_per_mol": 5}
{"isomer": "C=CO[C@H](C=O)/C=C\\CO", "delta_h_relative_to_the_lowest_isomer_listed_kj_per_mol": 0}